**Heats of reaction (calculated, gas phase, 298.15 K, ±3 kJ/mol)**

reaction: ΔH (kJ/mol) | Gibbs energy of reaction (kJ/mol)
CC(=O)C1CCC(C(C)(C)C)C1 + water, O → CC(C)(C)C1CCC(C(C)(O)O)C1: -20 | 30
CC(=O)C1CCC(C(C)(C)C)C1 + hydroxylamine, NO → CC(=NO)C1CCC(C(C)(C)C)C1 + water, O: -44 | -36
CC(=O)C1CCC(C(C)(C)C)C1 + methane, C → CC1CCC(C(C)(C)C)C1 + acetaldehyde, CC=O: 41 | 32
CC(=O)C1CCC(C(C)(C)C)C1 + hydrogen, [H][H] → CC(O)C1CCC(C(C)(C)C)C1: -56 | -18
CC(=O)C1CCC(C(C)(C)C)C1 + chlorine, ClCl → CC(=O)C1CC(C(C)(C)C)CC1Cl + hydrogen chloride, Cl: -132 | -130
CC(=O)C1CCC(C(C)(C)C)C1 + methylamine, CN → CN=C(C)C1CCC(C(C)(C)C)C1 + water, O: 1 | 7
CC(=O)C1CCC(C(C)(C)C)C1 + chlorine, ClCl → CC(=O)C1CCC(C(C)(C)C)C1Cl + hydrogen chloride, Cl: -130 | -125
CC(=O)C1CCC(C(C)(C)C)C1 + hydrogen cyanide, C#N → CC(C)(C)C1CCC(C(C)(O)C#N)C1: -47 | 0
CC(=O)C1CCC(C=O)C1 + water, O → CC(=O)C1CCC(C(O)O)C1: -34 | 17
CC(=O)C1CCC(C=O)C1 + chlorine, ClCl → CC(=O)C1CCC(C=O)C1Cl + hydrogen chloride, Cl: -124 | -122
CC(=O)C1CCC(C=O)C1 + water, O → CC(O)(O)C1CCC(C=O)C1: -31 | 22
CC(=O)C1CCC(C=O)C1 + methanol, CO → COC(C)(O)C1CCC(C=O)C1: -36 | 22
CC(=O)C1CCC(C=O)C1 + chlorine, ClCl → CC(=O)C1CCC(Cl)(C=O)C1 + hydrogen chloride, Cl: -128 | -125
CC(=O)C1CCC(C=O)C1 + hydrogen peroxide, OO → CC(=O)C1CCC(C(=O)O)C1 + water, O: -369 | -364
CC(=O)C1CCC(C=O)C1 + hydrogen cyanide, C#N → CC(O)(C#N)C1CCC(C=O)C1: -56 | -4
CC(=O)C1CCC(C=O)C1 + hydrogen, [H][H] → CC(O)C1CCC(C=O)C1: -60 | -20
CC(=O)C1CCC(Cl)C1 → CC(=O)C1CC=CC1 + hydrogen chloride, Cl: 65 | 18
CC(=O)C1CCC(Cl)C1 + methane, C → ethane, CC + O=CC1CCC(Cl)C1: 42 | 39
CC(=O)C1CCC(Cl)C1 + water, O → CC(=O)C1CCC(O)C1 + hydrogen chloride, Cl: 16 | 21
CC(=O)C1CCC(Cl)C1 + water, O → CC(O)(O)C1CCC(Cl)C1: -23 | 29
CC(=O)C1CCC(Cl)C1 + chlorine, ClCl → CC(=O)C1CCC(Cl)(Cl)C1 + hydrogen chloride, Cl: -118 | -114
CC(=O)C1CCC(Cl)C1 + chlorine, ClCl → CC(=O)C1(Cl)CCC(Cl)C1 + hydrogen chloride, Cl: -120 | -116
CC(=O)C1CCC(Cl)C1 + hydrogen, [H][H] → CC(O)C1CCC(Cl)C1: -56 | -16
CC(=O)C1CCC(Cl)C1 + hydroxylamine, NO → CC(=NO)C1CCC(Cl)C1 + water, O: -42 | -35